Computed conformers (gas phase, atoms numbered as in the SMILES, hydrogens last, machine-learned potential, ±0.004 eV)

COC[C@@](C)([C@@H]1C[C@@H](C#N)C[C@H]1Oc1nnco1)[C@H](N)C(F)(F)F

| conformer | shape | relative energy (eV) |
| --- | --- | --- |
| 1 | C1-O2-C3-C4 -176°; O2-C3-C4-C5 69°; C3-C4-C6-C7 -158°; C11-C12-O13-C14 -82°; C12-O13-C14-N15 8° | 0.000 |
| 2 | C1-O2-C3-C4 178°; O2-C3-C4-C5 -64°; C3-C4-C6-C7 -71°; C11-C12-O13-C14 -84°; C12-O13-C14-N15 10° | 0.010 |
| 3 | C1-O2-C3-C4 -178°; O2-C3-C4-C5 -45°; C3-C4-C6-C7 -54°; C11-C12-O13-C14 -77°; C12-O13-C14-N15 -1° | 0.050 |
| 4 | C1-O2-C3-C4 -171°; O2-C3-C4-C5 -161°; C3-C4-C6-C7 -59°; C11-C12-O13-C14 64°; C12-O13-C14-N15 -5° | 0.059 |
| 5 | C1-O2-C3-C4 169°; O2-C3-C4-C5 41°; C3-C4-C6-C7 -161°; C11-C12-O13-C14 -82°; C12-O13-C14-N15 -1° | 0.099 |

COC[C@@](C)(CCN)[C@@H]1CCc2cnccc21

| conformer | shape | relative energy (eV) |
| --- | --- | --- |
| 1 | C1-O2-C3-C4 180°; O2-C3-C4-C5 -61°; C3-C4-C6-C7 -180°; C4-C6-C7-N8 -169°; C6-C7-N8-H30 -174° | 0.000 |
| 2 | C1-O2-C3-C4 -179°; O2-C3-C4-C5 63°; C3-C4-C6-C7 -167°; C4-C6-C7-N8 -171°; C6-C7-N8-H30 179° | 0.008 |
| 3 | C1-O2-C3-C4 178°; O2-C3-C4-C5 160°; C3-C4-C6-C7 62°; C4-C6-C7-N8 -178°; C6-C7-N8-H30 -64° | 0.021 |
| 4 | C1-O2-C3-C4 180°; O2-C3-C4-C5 -61°; C3-C4-C6-C7 156°; C4-C6-C7-N8 60°; C6-C7-N8-H30 176° | 0.062 |
| 5 | C1-O2-C3-C4 -180°; O2-C3-C4-C5 -58°; C3-C4-C6-C7 66°; C4-C6-C7-N8 -175°; C6-C7-N8-H30 54° | 0.085 |

COC[C@@](C)(CCN)[C@H]1CCc2cnccc21

| conformer | shape | relative energy (eV) |
| --- | --- | --- |
| 1 | C1-O2-C3-C4 180°; O2-C3-C4-C5 -165°; C3-C4-C6-C7 -52°; C4-C6-C7-N8 178°; C6-C7-N8-H30 58° | 0.000 |
| 2 | C1-O2-C3-C4 -176°; O2-C3-C4-C5 67°; C3-C4-C6-C7 -41°; C4-C6-C7-N8 -61°; C6-C7-N8-H30 -60° | 0.005 |
| 3 | C1-O2-C3-C4 178°; O2-C3-C4-C5 -64°; C3-C4-C6-C7 57°; C4-C6-C7-N8 178°; C6-C7-N8-H30 -61° | 0.018 |
| 4 | C1-O2-C3-C4 -180°; O2-C3-C4-C5 179°; C3-C4-C6-C7 -60°; C4-C6-C7-N8 -174°; C6-C7-N8-H30 -62° | 0.028 |
| 5 | C1-O2-C3-C4 -179°; O2-C3-C4-C5 176°; C3-C4-C6-C7 82°; C4-C6-C7-N8 -174°; C6-C7-N8-H30 -65° | 0.028 |